## Enthalpies of isomers of C17H18ClN3O3 (calculated, gas phase, 298.15 K, ±1.4 kJ/mol)

isomer: enthalpy above the lowest of these (kJ/mol)
C#C[C@@H]1C[C@H](Oc2ccc3onnc3c2NC(C)=O)CCC[C@@H]1Cl: 11
C#C[C@@H]1C[C@H](Oc2ccc3onnc3c2NC(C)=O)CCC[C@H]1Cl: 11
C#C[C@@H]1C[C@@H](Oc2ccc3onnc3c2NC(C)=O)CCC[C@@H]1Cl: 3
C#C[C@@H]1C[C@@H](Oc2ccc3onnc3c2NC(C)=O)CCC[C@H]1Cl: 0